Geometry and vibrations of FC(F)/C=N/CCc1ccccc1, C10H11F2N, calculated (gas phase, Å, at the energy minimum)

24
C10H11F2N
C -0.4106 -0.9536 -0.7753
H 2.3000 -1.1664 -2.8143
H -2.4165 -0.9587 -0.0244
C -1.8724 1.0689 -0.4678
H -2.2829 -0.5975 -1.7432
C 0.1702 2.0610 2.4694
C 0.1550 -1.5068 0.3725
C 1.7035 -1.2593 -1.9176
H -2.8988 1.4205 -0.5659
C -0.3181 1.8341 1.0739
F 1.3248 1.3741 2.6671
H -0.4462 -1.6002 1.2675
C -1.8203 -0.4323 -0.7696
C 1.4795 -1.9315 0.3793
H -1.2449 1.6103 -1.1850
N -1.4550 1.3076 0.9016
C 2.2573 -1.8083 -0.7658
H 3.2858 -2.1394 -0.7625
C 0.3799 -0.8346 -1.9189
F 0.4623 3.3776 2.6381
H 1.9033 -2.3548 1.2790
H -0.0474 -0.4113 -2.8197
H 0.3510 2.1426 0.2658
H -0.5593 1.7581 3.2161

Vibrational wavenumbers, cm⁻¹: 20, 25, 45, 94, 113, 128, 235, 282, 342, 370, 411, 412, 490, 517, 532, 581, 614, 629, 712, 765, 785, 860, 880, 928, 934, 988, 999, 1006, 1020, 1046, 1052, 1066, 1098, 1105, 1131, 1171, 1175, 1199, 1225, 1233, 1251, 1327, 1335, 1358, 1367, 1378, 1382, 1425, 1485, 1490, 1508, 1534, 1633, 1655, 1736, 2998, 3053, 3057, 3094, 3106, 3133, 3165, 3177, 3188, 3197, 3209
Zero-point energy: 120.7 kcal/mol
Entropy at 298.15 K (vibrations below 60 cm^-1 counted as 60): 458.1 J/(mol K)
Rotational constants (GHz): 1.151, 0.514, 0.406